Bonds broken and formed (calculated, isolated molecules, 298.15 K, bond dissociation enthalpies in kJ/mol, machine-learned potential, ±2 kJ/mol)

N#CCCSSCc1ccc(F)cc1 + C (methane) → CSSCCC#N + Cc1ccc(F)cc1
Broken: S-C in N#CCCSSCc1ccc(F)cc1 207.9, C-H in C (methane) 438.0
Formed: S-C in CSSCCC#N 250.3, C-H in Cc1ccc(F)cc1 375.1
ΔH = 645.9 - 625.4 = 20.5 kJ/mol

N#CCSSCC=O + CCl (chloromethane) → C (methane) + N#CC(Cl)SSCC=O
Broken: H-C in N#CCSSCC=O 365.5, C-Cl in CCl (chloromethane) 349.7
Formed: H-C in C (methane) 438.0, C-Cl in N#CC(Cl)SSCC=O 268.7
ΔH = 715.2 - 706.7 = 8.5 kJ/mol